## Tautomeric equilibria, computed (gas phase, 298.15 K, machine-learned potential, ±0.03 eV)

tautomer A: tautomer B; ΔH (A to B) (eV); ΔG (A to B) (eV)
CC(=O)NCOc1cccc(C(F)(F)F)c1: CC(O)=NCOc1cccc(C(F)(F)F)c1; 0.528; 0.560
CC(=O)NCOc1cccc(C(F)(F)F)c1: C=C(O)NCOc1cccc(C(F)(F)F)c1; 1.112; 1.125